Geometry and vibrations (calculated, gas phase, Å, at the energy minimum)

CC(=O)O/C=C\[C@@H](C=O)c1ccc(C)cc1, C13H14O3

30
CC(=O)O/C=C\[C@@H](C=O)c1ccc(C)cc1
H 2.751 -3.033 -0.883
H -1.375 1.637 1.654
C -1.036 1.971 -1.714
H -3.252 -1.249 1.280
H -1.042 2.586 -3.774
H -0.928 -2.022 0.908
C 3.245 -2.078 -0.712
H -1.890 3.686 -2.687
C -1.032 0.003 0.301
O 3.865 -1.424 1.522
H 2.104 -0.944 2.902
C 1.302 -1.077 2.195
C -0.846 -0.346 -1.031
O 1.683 -1.512 0.940
H 2.802 -1.351 -1.390
H -0.133 3.650 -2.704
H -0.282 -0.525 3.416
O -2.687 -0.827 3.162
C 3.019 -1.641 0.701
C -1.026 3.029 -2.780
H -0.701 0.337 -3.059
C -2.441 -1.051 2.003
C -1.226 2.315 -0.374
C -1.225 1.348 0.621
H -0.691 -1.385 -1.293
C -0.847 0.628 -2.026
C -1.053 -1.050 1.395
H 4.309 -2.168 -0.896
C 0.014 -0.857 2.432
H -1.381 3.353 -0.108

Vibrational wavenumbers, cm⁻¹: 8, 22, 24, 36, 58, 80, 83, 87, 128, 175, 194, 211, 248, 312, 364, 376, 412, 417, 432, 531, 567, 594, 623, 644, 659, 728, 729, 736, 787, 826, 829, 852, 910, 953, 957, 960, 985, 997, 1008, 1038, 1043, 1066, 1072, 1092, 1124, 1134, 1203, 1210, 1227, 1241, 1257, 1259, 1302, 1328, 1351, 1392, 1411, 1418, 1422, 1445, 1480, 1486, 1495, 1503, 1552, 1624, 1662, 1717, 1778, 1821, 2940, 3030, 3041, 3064, 3107, 3128, 3138, 3167, 3167, 3182, 3184, 3184, 3212, 3246
Zero-point energy: 631 kJ/mol
Entropy at 298.15 K (vibrations below 60 cm^-1 counted as 60): 553.3 J/(mol K)
Rotational constants (GHz): 0.581, 0.381, 0.261

NCCNC(=O)[C@@H](N)c1cccs1, C8H13N3OS

26
NCCNC(=O)[C@@H](N)c1cccs1
C -1.049 1.959 -2.144
H 2.429 1.001 3.488
H -0.186 0.498 -0.254
C 1.647 0.484 2.958
N 0.951 -3.095 0.329
N -0.288 2.703 -1.140
H -1.113 2.461 -3.114
H -1.016 -0.015 -3.019
S 2.044 -0.712 1.798
O -0.088 -2.140 -1.972
H -1.507 -0.300 2.207
H -0.160 1.319 3.796
N -0.323 -0.080 -1.069
C -0.123 -1.407 -0.994
C 0.297 0.628 3.105
H 0.817 -3.753 1.083
C -0.012 -2.010 0.417
C -0.421 0.595 -2.343
H -1.033 -2.344 0.650
C -0.429 -0.247 2.251
H 0.620 2.961 -1.504
H 0.571 0.700 -2.794
H -2.064 1.834 -1.766
H 0.809 -3.572 -0.554
H -0.760 3.561 -0.892
C 0.384 -1.030 1.477

Vibrational wavenumbers, cm⁻¹: 22, 48, 55, 62, 108, 121, 173, 218, 265, 273, 296, 325, 367, 384, 448, 507, 524, 553, 601, 647, 655, 715, 726, 765, 788, 821, 846, 873, 893, 915, 926, 928, 975, 1021, 1061, 1095, 1106, 1110, 1154, 1176, 1201, 1236, 1249, 1270, 1302, 1330, 1336, 1362, 1396, 1405, 1434, 1482, 1514, 1518, 1553, 1577, 1631, 1661, 1736, 2964, 3009, 3016, 3085, 3113, 3202, 3222, 3251, 3499, 3507, 3587, 3597, 3597
Zero-point energy: 565 kJ/mol
Entropy at 298.15 K (vibrations below 60 cm^-1 counted as 60): 489.3 J/(mol K)
Rotational constants (GHz): 0.869, 0.551, 0.386

O=[N+]([O-])[C@@H](Br)Cc1ccc(C(F)(F)F)cc1, C9H7BrF3NO2

23
O=[N+]([O-])[C@@H](Br)Cc1ccc(C(F)(F)F)cc1
C 2.166 -1.629 0.897
O 3.039 -1.134 -1.197
C -0.636 1.669 -0.536
H -1.122 -1.928 0.779
H -2.789 -0.941 -0.750
F -2.280 2.490 -2.595
C -2.789 1.540 -1.807
N 2.941 -0.744 -0.047
C -0.982 -0.921 0.408
C 0.303 1.110 0.322
F -3.768 2.110 -1.090
F -3.368 0.630 -2.596
H 1.709 -2.384 0.269
C -1.746 0.926 -0.920
H 1.720 -0.060 2.262
H -0.502 2.674 -0.909
C -1.924 -0.369 -0.448
Br 3.447 -2.517 2.030
H 1.172 1.682 0.615
H 0.702 -1.495 2.409
C 1.173 -0.815 1.700
C 0.139 -0.188 0.801
O 3.397 0.293 0.402

Vibrational wavenumbers, cm⁻¹: 5, 29, 34, 48, 66, 111, 151, 169, 186, 238, 273, 338, 358, 398, 407, 422, 485, 540, 585, 604, 617, 641, 647, 681, 749, 765, 816, 837, 858, 876, 882, 976, 983, 996, 1039, 1077, 1092, 1131, 1181, 1194, 1208, 1212, 1228, 1237, 1318, 1337, 1348, 1359, 1366, 1388, 1451, 1478, 1560, 1625, 1631, 1670, 3076, 3134, 3168, 3176, 3194, 3212, 3216
Zero-point energy: 407 kJ/mol
Entropy at 298.15 K (vibrations below 60 cm^-1 counted as 60): 519.2 J/(mol K)
Rotational constants (GHz): 1.185, 0.146, 0.140

O=C(Cc1nnno1)[C@H]1CC[C@@H](CCO)CC1, C11H17N3O3

34
O=C(Cc1nnno1)[C@H]1CC[C@@H](CCO)CC1
H 0.718 0.008 -5.095
H 2.363 1.495 -1.712
C -1.104 1.596 0.583
O 0.540 0.527 -4.309
H -0.624 -1.834 0.305
C 0.407 -1.339 2.740
N -1.251 -3.193 2.518
C 1.457 1.463 -2.325
H 2.549 1.017 -4.114
H -1.888 -0.123 1.617
C 1.730 0.588 -3.530
C 0.463 -0.397 -0.908
H -1.629 -0.798 -0.678
O -1.616 -1.659 4.033
H -2.039 1.651 0.020
H 1.270 2.481 -2.673
H -1.184 2.290 1.419
H 0.587 -1.116 -1.718
C 0.055 2.000 -0.325
H 1.384 -0.427 -0.310
N -2.677 -2.613 4.062
C 0.279 1.012 -1.467
H -0.614 1.000 -2.100
H 0.973 -1.920 2.013
C -0.732 -0.810 -0.055
H -0.138 2.994 -0.735
C -0.962 0.169 1.106
H 2.033 -0.416 -3.218
C 0.127 0.054 2.155
O 0.785 0.988 2.546
H 1.013 -1.196 3.631
C -0.817 -2.103 3.073
N -2.426 -3.463 3.187
H 0.969 2.075 0.269

Vibrational wavenumbers, cm⁻¹: 28, 32, 39, 52, 70, 82, 113, 154, 215, 218, 240, 272, 307, 319, 327, 360, 406, 420, 435, 442, 521, 549, 556, 648, 680, 689, 726, 763, 774, 798, 833, 868, 901, 921, 926, 941, 955, 973, 998, 1036, 1044, 1057, 1081, 1086, 1108, 1113, 1116, 1133, 1138, 1182, 1196, 1198, 1212, 1255, 1267, 1295, 1301, 1305, 1324, 1332, 1352, 1374, 1377, 1388, 1394, 1404, 1406, 1417, 1436, 1456, 1459, 1478, 1484, 1489, 1503, 1510, 1535, 1591, 1774, 2989, 3002, 3010, 3021, 3028, 3036, 3037, 3043, 3046, 3073, 3080, 3080, 3083, 3094, 3098, 3143, 3859
Zero-point energy: 747 kJ/mol
Entropy at 298.15 K (vibrations below 60 cm^-1 counted as 60): 541.1 J/(mol K)
Rotational constants (GHz): 1.025, 0.217, 0.199

CNCOC(=O)[C@@H]1NC[C@@](Br)([N+](=O)[O-])[C@H](NO)[C@@H](N)[C@@H]1C, C10H20BrN5O5

41
CNCOC(=O)[C@@H]1NC[C@@](Br)([N+](=O)[O-])[C@H](NO)[C@@H](N)[C@@H]1C
C -1.991 -1.097 -1.873
N -0.939 0.313 3.021
H 1.737 -2.176 -1.809
H -1.489 -1.739 2.950
N 0.950 1.283 0.659
N 1.583 -1.847 -0.867
O -0.001 2.228 1.149
N 2.238 0.439 -2.766
H -2.729 -0.554 2.447
H -2.608 -0.873 -1.005
H 0.991 2.364 -1.168
C 0.163 -1.663 -0.641
O 1.738 1.328 -3.432
O 0.654 -1.754 1.731
H 1.844 1.667 0.956
N -0.933 1.680 -2.363
C -0.445 0.805 -1.301
H -2.528 1.105 4.125
H -0.430 1.536 -3.229
H -0.492 1.684 1.797
H -0.923 1.537 4.710
H -2.401 -0.577 -2.736
C -0.535 -0.696 -1.634
H 3.483 -1.070 -0.854
C 0.924 1.336 -0.809
O -1.329 -0.946 1.062
H -0.287 -2.646 -0.825
H -1.572 -0.079 5.032
H 2.477 -0.572 0.501
Br 3.741 1.737 -0.883
C -0.096 -1.446 0.843
C 2.194 0.587 -1.252
H 0.017 0.006 3.162
H -2.065 -2.166 -2.077
C 2.482 -0.759 -0.570
H -0.007 -0.863 -2.581
C -1.520 0.729 4.296
O 2.784 -0.554 -3.218
H -1.103 0.986 -0.452
H -1.913 1.515 -2.536
C -1.668 -0.789 2.440

Vibrational wavenumbers, cm⁻¹: 49, 55, 70, 87, 94, 108, 125, 129, 140, 157, 168, 186, 192, 200, 210, 218, 235, 256, 268, 294, 315, 322, 331, 348, 356, 374, 384, 397, 408, 459, 514, 536, 560, 590, 615, 636, 655, 679, 742, 785, 808, 814, 823, 860, 870, 884, 920, 941, 946, 964, 996, 1009, 1020, 1050, 1054, 1064, 1078, 1099, 1117, 1129, 1136, 1140, 1184, 1191, 1200, 1212, 1235, 1257, 1262, 1280, 1303, 1316, 1332, 1345, 1355, 1360, 1375, 1395, 1400, 1409, 1416, 1431, 1442, 1464, 1473, 1488, 1493, 1506, 1507, 1515, 1517, 1527, 1528, 1557, 1605, 1659, 1800, 2997, 3006, 3010, 3036, 3044, 3064, 3093, 3098, 3099, 3114, 3127, 3136, 3139, 3153, 3452, 3458, 3512, 3521, 3564, 3615
Zero-point energy: 889 kJ/mol
Entropy at 298.15 K (vibrations below 60 cm^-1 counted as 60): 632.0 J/(mol K)
Rotational constants (GHz): 0.383, 0.200, 0.173